**Proton affinities (calculated, isolated molecules, 298.15 K, machine-learned potential, ±2 kJ/mol)**

(2-oxopropyl)cyclohexane, CC(=O)CC1CCCCC1

| ion formed | atom | proton affinity (kJ/mol) |
| --- | --- | --- |
| CC(=[OH+])CC1CCCCC1 | O | 843.7 |

CC(=O)NC1CCC(C(=O)O)CC1

| ion formed | atom | proton affinity (kJ/mol) |
| --- | --- | --- |
| CC(=[OH+])NC1CCC(C(=O)O)CC1 | O | 918.1 |

CC(=O)NC1CCC(C(C)(C)C)CC1

| ion formed | atom | proton affinity (kJ/mol) |
| --- | --- | --- |
| CC(=[OH+])NC1CCC(C(C)(C)C)CC1 | O | 911.5 |

CC(=O)NC1CCC(CO)CC1

| ion formed | atom | proton affinity (kJ/mol) |
| --- | --- | --- |
| CC(=[OH+])NC1CCC(CO)CC1 | O | 926.6 |